## Electron affinities of radicals (calculated, gas phase, 298.15 K, from a machine-learned potential, ±1.9 kJ/mol)

radical: anion | electron affinity (kJ/mol)
- [NH]C1C=CCC1: [NH-]C1C=CCC1 | 86
- CC(C)CCCO[O]: CC(C)CCCO[O-] | 127
- NC(=O)[CH]C(N)CBr: NC(=O)[CH-]C(N)CBr | 195
- [NH]C(CBr)CC(N)=O: [NH-]C(CBr)CC(N)=O | 211
- C#CC=C[O]: C#CC=C[O-] | 212
- CSc1c[nH]c2cc([S])ccc12: CSc1c[nH]c2cc([S-])ccc12 | 222
- CSC1=C[N]c2cc(S)ccc21: CSc1c[n-]c2cc(S)ccc12 | 253
- [C]#CC=CO: [C-]#CC=CO | 288
- [NH]C(=O)CC(N)CBr: [NH-]C(=O)CC(N)CBr | 319